## Isomers of C17H31N3O2S, computed (gas phase, 298.15 K, ±0.3 kcal/mol)

| isomer | enthalpy above the lowest of these (kcal/mol) |
| --- | --- |
| CN[C@H]1CC[C@@H]2CCCC[C@]21S(=O)(=O)[C@]12CCC[C@@H]1CNCN2 | 16.3 |
| CN[C@H]1CC[C@H]2CCCC[C@@]21S(=O)(=O)[C@@]12CCC[C@@H]1CNCN2 | 10.4 |
| CN[C@H]1CC[C@H]2CCCC[C@]21S(=O)(=O)[C@]12CCC[C@H]1CNCN2 | 1.3 |
| CN[C@H]1CC[C@H]2CCCC[C@]21S(=O)(=O)[C@@]12CCC[C@@H]1CNCN2 | 0.0 |